A relaxed molecule, calculated positions (Å). Atoms in the order of the SMILES, hydrogens last

atom x y z
N1 -4.001 0.507 -0.510
C2 -2.617 0.671 -0.467
C3 -2.005 1.273 0.631
C4 -0.620 1.372 0.694
C5 0.186 0.884 -0.330
C6 1.684 0.968 -0.258
O7 2.313 -0.307 -0.260
C8 1.990 -1.068 0.874
C9 2.759 -2.358 0.774
F10 2.344 -3.195 1.762
F11 4.083 -2.141 0.964
C12 -0.434 0.282 -1.425
C13 -1.812 0.170 -1.496
H14 -4.381 0.408 -1.436
H15 -4.519 1.176 0.033
H16 -2.613 1.654 1.440
H17 -0.161 1.836 1.558
H18 2.090 1.477 -1.130
H19 1.983 1.525 0.637
H20 0.923 -1.302 0.916
H21 2.278 -0.558 1.799
H22 2.631 -2.856 -0.185
H23 0.176 -0.113 -2.228
H24 -2.275 -0.306 -2.351

SMILES: Nc1ccc(COCC(F)F)cc1